Computed geometry (isolated molecules, Å, at the energy minimum)

CSC[P@@H]C(C)=O, C4H9OPS:

16
CSC[P@@H]C(C)=O C4H9OPS
H -0.29 0.95 1.36
H -1.27 0.08 -1.69
P -0.94 1.20 -0.91
H -1.56 -1.49 2.93
C 1.42 0.74 -2.49
C -1.04 0.43 0.76
H 1.34 -0.34 -2.63
O 1.64 1.35 -0.19
S -0.67 -1.33 0.69
C 0.91 1.09 -1.12
H -2.03 0.61 1.19
C -0.61 -1.69 2.45
H 0.82 1.22 -3.26
H -0.38 -2.75 2.55
H 0.18 -1.11 2.93
H 2.47 1.04 -2.58

Rotational constants (GHz): 3.026, 0.997, 0.913

CSC[P@@H]CF, C3H8FPS:

14
CSC[P@@H]CF C3H8FPS
H -1.53 -1.53 0.76
S -0.27 0.01 -1.66
F 0.09 -2.61 1.26
H 0.49 2.28 -1.91
H 1.28 -0.26 2.11
H -1.13 -1.58 2.49
C 0.94 -0.19 -0.34
H -1.21 2.06 -2.35
H 1.77 0.50 -0.49
H -0.75 2.14 -0.64
C -0.44 1.80 -1.62
H 1.32 -1.21 -0.41
P 0.17 0.10 1.32
C -0.72 -1.50 1.49

Rotational constants (GHz): 4.029, 1.270, 1.108

CSC[P@@H]c1ccc(N)cc1, C8H12NPS:

23
CSC[P@@H]c1ccc(N)cc1 C8H12NPS
H -0.63 0.74 2.15
H 4.21 0.04 -1.02
H 1.64 1.52 1.39
C -0.85 0.62 -1.22
H -0.24 0.68 -2.11
H 4.07 -1.73 -1.12
C -2.44 0.49 1.05
H 5.53 -0.99 -0.43
C -2.22 0.44 -1.35
H -4.72 -0.18 -1.19
H 1.46 -1.04 1.65
P 1.57 0.89 0.12
S 3.76 -0.95 1.14
H -2.67 0.37 -2.33
H 1.74 -1.54 -0.02
N -4.41 0.25 -0.34
C 2.01 -0.80 0.74
C -3.03 0.37 -0.21
H -4.87 -0.13 0.47
C -0.24 0.72 0.04
H -3.06 0.45 1.93
C 4.45 -0.90 -0.53
C -1.07 0.66 1.16

Rotational constants (GHz): 2.614, 0.320, 0.307

CS[P@@H]CC(=O)O, C3H7O2PS:

14
CS[P@@H]CC(=O)O C3H7O2PS
H -0.84 2.29 -1.22
O -0.24 -1.11 1.22
H -0.90 1.92 1.46
C -0.23 1.28 0.88
H 0.73 1.79 0.82
C 0.25 -1.48 -2.05
O 0.44 0.22 2.89
H 1.03 -1.94 -2.65
P -0.96 0.95 -0.79
H 0.20 -1.96 -1.07
H 0.54 -0.65 3.30
C -0.03 -0.01 1.64
H -0.70 -1.57 -2.56
S 0.70 0.27 -1.87

Rotational constants (GHz): 2.994, 1.117, 0.944

CS[P@@H]C[C@@H]1CO1, C4H9OPS:

16
CS[P@@H]C[C@@H]1CO1 C4H9OPS
C -0.10 1.47 0.18
C -0.56 1.28 -1.23
H -1.63 1.33 -1.38
P -0.78 0.26 1.40
H 1.17 0.10 -1.87
H -2.12 0.32 0.94
H 1.64 -1.67 1.95
O 0.19 1.95 -2.25
C 0.74 -2.27 1.84
H 0.99 1.42 0.23
S -0.33 -1.60 0.53
H -0.39 2.46 0.54
H 0.20 -2.32 2.79
H -0.26 0.02 -3.02
H 1.01 -3.27 1.53
C 0.23 0.52 -2.19

Rotational constants (GHz): 3.318, 1.009, 0.852

CS[P@@H]C[C@H]1CO1, C4H9OPS:

16
CS[P@@H]C[C@H]1CO1 C4H9OPS
H -2.67 -2.55 -0.91
C -2.39 -1.70 -1.53
C 1.15 -0.25 0.03
C 1.05 1.24 0.20
H 1.11 2.83 1.72
H 2.00 -0.62 0.60
H -0.56 -0.48 1.77
H -1.60 -1.99 -2.21
O 2.28 1.96 0.18
P -0.34 -1.19 0.57
C 1.54 1.90 1.40
H 0.25 1.72 -0.36
H 1.33 -0.50 -1.02
S -1.90 -0.29 -0.51
H -3.26 -1.38 -2.11
H 2.00 1.29 2.18

Rotational constants (GHz): 4.209, 0.835, 0.788